Molecules relaxed and distorted: calculated positions (Å); atoms in the order of the SMILES, hydrogens last

**CNC(=O)[C@@H](N)c1ccc(C#N)cc1**

Relaxed:
atom	x (Å)	y (Å)	z (Å)
C1	-0.049	-3.672	0.444
N2	-0.726	-2.395	0.473
C3	-0.823	-1.619	-0.622
O4	-0.430	-1.933	-1.733
C5	-1.454	-0.242	-0.381
N6	-2.279	-0.241	0.823
C7	-0.326	0.761	-0.271
C8	0.105	1.242	0.963
C9	1.165	2.137	1.039
C10	1.807	2.549	-0.127
C11	2.903	3.472	-0.053
N12	3.788	4.216	0.008
C13	1.386	2.064	-1.367
C14	0.325	1.175	-1.433
H15	-0.140	-4.086	-0.556
H16	-0.510	-4.346	1.161
H17	1.010	-3.569	0.680
H18	-1.046	-1.992	1.338
H19	-2.012	-0.024	-1.295
H20	-3.114	-0.792	0.666
H21	-2.585	0.701	1.031
H22	-0.384	0.913	1.869
H23	1.497	2.513	1.995
H24	1.890	2.385	-2.267
H25	0.005	0.784	-2.388

50.3 kcal/mol higher:
atom	x (Å)	y (Å)	z (Å)
C1	-0.061	-3.626	0.430
N2	-0.681	-2.444	0.358
C3	-0.801	-1.536	-0.630
O4	-0.451	-1.867	-1.756
C5	-1.388	-0.205	-0.346
N6	-2.238	-0.203	0.735
C7	-0.311	0.753	-0.269
C8	0.105	1.255	0.935
C9	1.157	2.124	1.062
C10	1.807	2.535	-0.140
C11	2.919	3.463	-0.112
N12	3.802	4.178	0.018
C13	1.409	2.065	-1.369
C14	0.280	1.175	-1.483
H15	-0.089	-4.062	-0.640
H16	-0.481	-4.244	1.130
H17	0.944	-3.585	0.688
H18	-1.138	-2.030	1.408
H19	-2.072	-0.053	-1.255
H20	-3.146	-0.738	0.651
H21	-2.533	0.742	0.957
H22	-0.421	0.835	1.845
H23	1.489	2.517	1.947
H24	1.897	2.397	-2.233
H25	-0.014	0.806	-2.380

**[N-]=[N+]=NC(=O)CC(=O)OCC=O**

7.0 kcal/mol higher:
atom	x (Å)	y (Å)	z (Å)
N1	2.198	-1.525	-4.447
N2	1.416	-1.567	-3.643
N3	0.424	-1.729	-2.700
C4	0.454	-0.611	-1.893
O5	1.184	0.344	-1.943
C6	-0.658	-0.806	-0.895
C7	-0.662	0.303	0.120
O8	-1.403	1.247	0.111
O9	0.298	0.105	1.042
C10	0.342	1.093	2.052
C11	-0.768	0.918	3.059
O12	-1.580	0.034	3.016
H13	-0.532	-1.772	-0.411
H14	-1.607	-0.806	-1.427
H15	0.278	2.095	1.625
H16	1.302	0.982	2.556
H17	-0.776	1.674	3.865

Relaxed:
atom	x (Å)	y (Å)	z (Å)
N1	2.198	-1.525	-4.447
N2	1.416	-1.567	-3.643
N3	0.514	-1.713	-2.787
C4	0.454	-0.611	-1.893
O5	1.184	0.344	-1.943
C6	-0.658	-0.806	-0.895
C7	-0.662	0.303	0.120
O8	-1.403	1.247	0.111
O9	0.298	0.105	1.042
C10	0.342	1.093	2.052
C11	-0.768	0.918	3.059
O12	-1.580	0.034	3.016
H13	-0.532	-1.772	-0.411
H14	-1.607	-0.806	-1.427
H15	0.278	2.095	1.625
H16	1.302	0.982	2.556
H17	-0.776	1.674	3.865

**C=C[C@@H](N/C=C/c1ccccc1)C(F)F**

Relaxed:
atom	x (Å)	y (Å)	z (Å)
C1	0.981	-2.245	2.062
C2	1.738	-2.701	1.068
C3	2.172	-1.871	-0.114
N4	1.846	-0.466	-0.055
C5	0.548	-0.067	-0.347
C6	-0.030	1.053	0.111
C7	-1.360	1.540	-0.254
C8	-2.287	0.783	-0.983
C9	-3.532	1.300	-1.306
C10	-3.892	2.584	-0.905
C11	-2.988	3.344	-0.174
C12	-1.739	2.826	0.147
C13	3.670	-1.974	-0.337
F14	4.332	-1.466	0.736
F15	4.040	-3.273	-0.459
H16	0.696	-2.893	2.878
H17	0.615	-1.227	2.083
H18	2.076	-3.730	1.067
H19	1.714	-2.279	-1.021
H20	2.257	0.004	0.738
H21	0.036	-0.723	-1.040
H22	0.536	1.685	0.789
H23	-2.042	-0.224	-1.293
H24	-4.231	0.697	-1.870
H25	-4.864	2.984	-1.156
H26	-3.252	4.342	0.147
H27	-1.037	3.427	0.711
H28	3.996	-1.430	-1.222

31.9 kcal/mol higher:
atom	x (Å)	y (Å)	z (Å)
C1	0.981	-2.245	2.062
C2	1.738	-2.701	1.068
C3	2.172	-1.871	-0.114
N4	1.846	-0.466	-0.055
C5	0.548	-0.067	-0.347
C6	-0.030	1.053	0.111
C7	-1.360	1.540	-0.254
C8	-2.287	0.783	-0.983
C9	-3.532	1.300	-1.306
C10	-3.892	2.584	-0.905
C11	-2.988	3.344	-0.174
C12	-1.879	2.706	0.033
C13	3.670	-1.974	-0.337
F14	4.332	-1.466	0.736
F15	4.040	-3.273	-0.459
H16	0.696	-2.893	2.878
H17	0.615	-1.227	2.083
H18	2.076	-3.730	1.067
H19	1.714	-2.279	-1.021
H20	2.257	0.004	0.738
H21	0.036	-0.723	-1.040
H22	0.536	1.685	0.789
H23	-2.042	-0.224	-1.293
H24	-4.231	0.697	-1.870
H25	-4.864	2.984	-1.156
H26	-3.252	4.342	0.147
H27	-1.037	3.427	0.711
H28	3.996	-1.430	-1.222

**COC(=O)C[C@@H](O)C(C)=O**

31.5 kcal/mol higher:
atom	x (Å)	y (Å)	z (Å)
C1	1.910	-2.652	-0.658
O2	1.489	-1.799	0.371
C3	0.484	-1.003	0.048
O4	-0.011	-0.866	-1.033
C5	0.091	-0.049	1.194
C6	0.059	1.428	0.663
O7	1.350	1.862	0.344
C8	-0.958	1.674	-0.380
C9	-2.276	1.129	-0.353
O10	-0.611	2.310	-1.406
H11	2.222	-2.131	-1.477
H12	1.025	-3.235	-0.945
H13	2.662	-3.299	-0.290
H14	-0.739	-0.311	1.609
H15	0.805	-0.056	1.963
H16	-0.315	2.082	1.442
H17	1.104	2.305	-0.614
H18	-2.736	1.233	0.725
H19	-2.289	0.057	-0.501
H20	-2.996	1.602	-0.968

Relaxed:
atom	x (Å)	y (Å)	z (Å)
C1	1.871	-2.702	-0.645
O2	1.471	-1.801	0.396
C3	0.503	-0.950	0.048
O4	-0.014	-0.930	-1.042
C5	0.113	-0.033	1.177
C6	0.034	1.409	0.697
O7	1.308	1.833	0.303
C8	-0.964	1.649	-0.433
C9	-2.366	1.146	-0.269
O10	-0.602	2.290	-1.395
H11	2.227	-2.145	-1.506
H12	1.033	-3.326	-0.944
H13	2.665	-3.303	-0.218
H14	-0.854	-0.362	1.560
H15	0.842	-0.102	1.980
H16	-0.327	2.019	1.537
H17	1.175	2.281	-0.546
H18	-2.715	1.275	0.755
H19	-2.377	0.082	-0.503
H20	-3.023	1.669	-0.957